Interaction energies, calculated (isolated molecules, molecules kept rigid in the shapes that they have in contact, zero with the same shapes far apart, ±0.4 kJ/mol)

**CS and C=O, S···C**

distance (Å)  interaction energy (kJ/mol)
2.84          -7.3
3.04          -13.4
3.24          -14.8
3.44          -14.0
3.64          -12.3
3.94          -9.5
4.24          -7.2
4.74          -4.5
5.24          -2.9
6.24          -1.3
7.24          -0.7
9.24          -0.3

**S and BrBr, S···Br**

distance (Å)  interaction energy (kJ/mol)
2.69          -6.7
2.89          -15.0
3.09          -16.9
3.29          -15.8
3.49          -13.6
3.79          -10.0
4.09          -7.1
4.59          -4.0
5.09          -2.2
6.09          -0.6
7.09          -0.2
9.09          -0.1